Conformers (computed, gas phase, atoms numbered as in the SMILES, hydrogens last, ±0.4 kJ/mol)

**NCCC(=O)C(=O)Cc1cccs1**

conformer	shape	relative energy (kJ/mol)
1	H14-N1-C2-C3 -169°; N1-C2-C3-C4 -67°; C2-C3-C4-O5 0°; C3-C4-C6-O7 19°; C4-C6-C8-C9 74°	0.00
2	H14-N1-C2-C3 74°; N1-C2-C3-C4 -67°; C2-C3-C4-O5 -3°; C3-C4-C6-O7 17°; C4-C6-C8-C9 77°	0.88
3	H14-N1-C2-C3 -169°; N1-C2-C3-C4 -67°; C2-C3-C4-O5 -2°; C3-C4-C6-O7 19°; C4-C6-C8-C9 75°	0.91
4	H14-N1-C2-C3 176°; N1-C2-C3-C4 66°; C2-C3-C4-O5 -113°; C3-C4-C6-O7 32°; C4-C6-C8-C9 69°	1.86
5	H14-N1-C2-C3 -77°; N1-C2-C3-C4 66°; C2-C3-C4-O5 2°; C3-C4-C6-O7 -6°; C4-C6-C8-C9 176°	4.11

**CC(C)c1nc(Cl)co1**

conformer	shape	relative energy (kJ/mol)
1	C1-C2-C4-N5 119°	0.00
2	C1-C2-C4-N5 61°	0.93

**CC(=O)N[C@@]1(S(=O)(=O)c2ccccc2)[C@H](S)OC[C@@H](Br)[C@@H]1[N+](=O)[O-]**

conformer	shape	relative energy (kJ/mol)
1	C1-C2-N4-C5 -168°; C2-N4-C5-S6 -178°; N4-C5-S6-O7 -52°; C5-S6-C9-C10 -83°; C5-C15-S16-H35 147°; N4 on C5 equatorial; S6 on C5 axial; S16 on C15 equatorial; Br20 on C19 equatorial; N22 on C21 equatorial; hydrogen bond N4-H···O7 2.19 Å	0.00
2	C1-C2-N4-C5 -168°; C2-N4-C5-S6 -177°; N4-C5-S6-O7 -49°; C5-S6-C9-C10 102°; C5-C15-S16-H35 145°; N4 on C5 equatorial; S6 on C5 axial; S16 on C15 equatorial; Br20 on C19 equatorial; N22 on C21 equatorial; hydrogen bond N4-H···O7 2.16 Å	0.03
3	C1-C2-N4-C5 -173°; C2-N4-C5-S6 -177°; N4-C5-S6-O7 -52°; C5-S6-C9-C10 101°; C5-C15-S16-H35 148°; N4 on C5 equatorial; S6 on C5 axial; S16 on C15 equatorial; Br20 on C19 equatorial; N22 on C21 equatorial; hydrogen bond N4-H···O7 2.19 Å	0.66
4	C1-C2-N4-C5 -166°; C2-N4-C5-S6 177°; N4-C5-S6-O7 -162°; C5-S6-C9-C10 -81°; C5-C15-S16-H35 -78°; N4 on C5 equatorial; S6 on C5 axial; S16 on C15 equatorial; Br20 on C19 equatorial; N22 on C21 equatorial; hydrogen bond N4-H···O8 2.08 Å	3.63
5	C1-C2-N4-C5 174°; C2-N4-C5-S6 85°; N4-C5-S6-O7 66°; C5-S6-C9-C10 93°; C5-C15-S16-H35 145°; N4 on C5 axial; S6 on C5 equatorial; S16 on C15 axial; Br20 on C19 axial; N22 on C21 axial	27.42

**CC(=O)N[C@@]1(S(=O)(=O)c2ccccc2)[C@H](S)OC[C@H](Br)[C@@H]1[N+](=O)[O-]**

conformer	shape	relative energy (kJ/mol)
1	C1-C2-N4-C5 -174°; C2-N4-C5-S6 91°; N4-C5-S6-O7 63°; C5-S6-C9-C10 -87°; C5-C15-S16-H35 -48°; N4 on C5 axial; S6 on C5 equatorial; S16 on C15 axial; Br20 on C19 equatorial; N22 on C21 axial	0.00
2	C1-C2-N4-C5 -172°; C2-N4-C5-S6 88°; N4-C5-S6-O7 -55°; C5-S6-C9-C10 92°; C5-C15-S16-H35 -40°; N4 on C5 axial; S6 on C5 equatorial; S16 on C15 axial; Br20 on C19 equatorial; N22 on C21 axial	16.50
3	C1-C2-N4-C5 168°; C2-N4-C5-S6 179°; N4-C5-S6-O7 26°; C5-S6-C9-C10 -116°; C5-C15-S16-H35 -70°; hydrogen bond N4-H···O7 1.96 Å	23.84
4	C1-C2-N4-C5 -174°; C2-N4-C5-S6 174°; N4-C5-S6-O7 -105°; C5-S6-C9-C10 95°; C5-C15-S16-H35 121°; N4 on C5 equatorial; S6 on C5 axial; S16 on C15 equatorial; Br20 on C19 axial; N22 on C21 equatorial	25.41